Proton affinities, computed (gas phase, 298.15 K, ±0.03 eV):

**COC(=O)c1cccc(C(=O)CC#N)c1**

ion formed,atom,proton affinity (eV)
COC(=[OH+])c1cccc(C(=O)CC#N)c1,O,8.572
COC(=O)c1cccc(C(=[OH+])CC#N)c1,O,8.533
COC(=O)c1cccc(C(=O)CC#[NH+])c1,N,8.372
C[OH+]C(=O)c1cccc(C(=O)CC#N)c1,O,8.099

**CC(=O)c1coc(O)n1**

ion formed,atom,proton affinity (eV)
CC(=O)c1coc(O)[nH+]1,N,9.162
CC(=O)c1coc([OH2+])n1,O,6.583

**CC(=O)OCC=NCC=O**

ion formed,atom,proton affinity (eV)
CC(=O)OCC=[NH+]CC=O,N,9.608
CC(=O)OCC=NCC=[OH+],O,8.985

**CS(=O)(=O)c1nc(Br)cc([N+](=O)[O-])n1**

ion formed,atom,proton affinity (eV)
CS(=O)(=O)c1nc(Br)cc([N+](=O)[O-])[nH+]1,N,8.534
CS(=O)(=O)c1nc([N+](=O)[O-])cc(Br)[nH+]1,N,8.498
CS(=O)(=[OH+])c1nc(Br)cc([N+](=O)[O-])n1,O,8.230

**CN(C)C1CCc2c(Cl)cccc2C1**

ion formed,atom,proton affinity (eV)
C[NH+](C)C1CCc2c(Cl)cccc2C1,N,10.110

**CC(=O)Oc1ccc(-c2ccc(Cl)cc2)s1**

ion formed,atom,proton affinity (eV)
CC(=[OH+])Oc1ccc(-c2ccc(Cl)cc2)s1,O,8.558

**CC(C)C1C(=O)NC(=O)C1N(C)C**

ion formed,atom,proton affinity (eV)
CC(C)C1C(=O)NC(=O)C1[NH+](C)C,N,9.653
CC(C)C1C(=[OH+])NC(=O)C1N(C)C,O,8.750
CC(C)C1C(=O)NC(=[OH+])C1N(C)C,O,8.716